## Computed conformers (gas phase, atoms numbered as in the SMILES, hydrogens last, ±0.4 kJ/mol)

### CC(C)(C)[C@@H]1O[C@@H]1CC(=O)O

conformer,shape,ΔE (kJ/mol)
1,C1-C2-C5-O6 -71°; O6-C7-C8-C9 -151°; C7-C8-C9-O10 -2°; C8-C9-O11-H25 180°,0.00
2,C1-C2-C5-O6 44°; O6-C7-C8-C9 -152°; C7-C8-C9-O10 116°; C8-C9-O11-H25 179°,1.74
3,C1-C2-C5-O6 166°; O6-C7-C8-C9 98°; C7-C8-C9-O10 13°; C8-C9-O11-H25 -178°,3.47
4,C1-C2-C5-O6 -105°; O6-C7-C8-C9 68°; C7-C8-C9-O10 -133°; C8-C9-O11-H25 -180°,9.51

### CC(C)(C)[C@@H]1O[C@@H]1c1cccs1

conformer,shape,ΔE (kJ/mol)
1,C1-C2-C5-O6 41°; O6-C7-C8-C9 24°,0.00
2,C1-C2-C5-O6 -83°; O6-C7-C8-C9 -157°,1.40

### CC(C)[C@@H]1O[C@@H]1C#N

conformer,shape,ΔE (kJ/mol)
1,C1-C2-C4-O5 -77°,0.00
2,C1-C2-C4-O5 149°,10.12

### CC(C)[C@@H]1O[C@H]1C(=O)O

conformer,shape,ΔE (kJ/mol)
1,C1-C2-C4-O5 161°; O5-C6-C7-O8 -175°; C6-C7-O9-H19 -6°; hydrogen bond O9-H···O5 2.01 Å,0.00
2,C1-C2-C4-O5 44°; O5-C6-C7-O8 -175°; C6-C7-O9-H19 -6°; hydrogen bond O9-H···O5 2.00 Å,2.55
3,C1-C2-C4-O5 162°; O5-C6-C7-O8 27°; C6-C7-O9-H19 -177°,3.08
4,C1-C2-C4-O5 -73°; O5-C6-C7-O8 -175°; C6-C7-O9-H19 -6°; hydrogen bond O9-H···O5 2.00 Å,3.13
5,C1-C2-C4-O5 -74°; O5-C6-C7-O8 28°; C6-C7-O9-H19 -178°,6.01